Calculated geometry and vibrations of COc1ccc([C@@H]2C(=O)OC[C@@H]2C(C)(C)C)cc1, C15H20O3 (isolated molecules, Å, at the energy minimum):

38
C15H20O3
H -3.413 3.788 1.845
C -1.992 -0.600 -0.027
C 0.736 -1.906 -2.128
O 1.797 -1.134 2.523
C 1.158 0.460 -1.469
C 1.475 -1.483 0.215
H -4.201 4.523 0.432
H -0.397 -2.521 0.683
C -0.676 0.773 1.418
H -2.183 -1.553 -0.503
C 0.113 -1.594 0.936
H 0.094 0.612 -1.306
H 1.703 1.150 -0.825
C -1.555 1.838 1.223
H 1.382 0.731 -2.502
H 0.158 0.915 2.093
H 1.871 -2.505 0.210
O -3.568 2.646 0.120
H 3.408 -2.151 -1.518
C 0.560 -1.681 2.391
C -2.654 1.677 0.384
C -2.876 0.444 -0.231
H 3.360 -0.967 1.220
C -0.862 -0.449 0.781
C -3.381 3.894 0.760
O -0.042 -2.126 3.322
H 3.693 -0.458 -1.096
H -2.433 4.348 0.467
H 0.862 -1.635 -3.177
C 3.049 -1.131 -1.663
H 3.159 -0.880 -2.718
H -0.324 -1.820 -1.888
H -3.749 0.326 -0.856
C 2.303 -0.718 1.244
H -1.374 2.769 1.735
H 1.032 -2.950 -2.010
C 1.582 -0.994 -1.241
H 2.186 0.362 1.157

Frequencies (harmonic, cm-1): 40, 58, 68, 79, 102, 118, 164, 177, 204, 222, 234, 254, 268, 273, 288, 305, 318, 354, 367, 384, 427, 433, 443, 509, 518, 531, 557, 640, 647, 689, 702, 748, 786, 804, 826, 836, 853, 900, 912, 948, 952, 956, 960, 978, 1007, 1030, 1031, 1047, 1073, 1078, 1084, 1123, 1132, 1182, 1183, 1204, 1213, 1218, 1225, 1242, 1251, 1274, 1286, 1301, 1303, 1339, 1353, 1361, 1382, 1401, 1406, 1412, 1434, 1458, 1480, 1487, 1490, 1493, 1507, 1512, 1516, 1518, 1524, 1533, 1556, 1627, 1664, 1849, 3004, 3022, 3024, 3028, 3037, 3064, 3091, 3099, 3100, 3102, 3102, 3107, 3120, 3135, 3141, 3161, 3175, 3177, 3207, 3223
Zero-point energy: 204.1 kcal/mol
Entropy at 298.15 K (vibrations below 60 cm^-1 counted as 60): 552.8 J/(mol K)
Rotational constants (GHz): 0.628, 0.287, 0.239